**Geometry, computed (gas phase, Å, at the energy minimum)**

31
C15H14ClN
H -1.818 -0.390 -2.171
C 0.120 -3.973 0.208
H 0.974 4.232 1.523
H 0.825 1.575 -2.228
H 0.980 2.785 -0.468
Cl -0.767 4.324 3.762
H 0.610 -4.650 -1.769
H 1.847 0.471 -0.250
C -0.768 3.309 2.361
C 1.078 -2.574 -1.503
N -1.923 0.204 -1.351
C 1.542 -0.130 -1.107
C 0.210 2.648 0.278
C -1.755 1.532 1.095
H 2.414 -0.238 -1.754
H 0.195 0.034 -2.788
C 0.217 3.472 1.398
H -0.251 -3.009 2.090
C 0.603 -3.812 -1.086
C -0.776 1.676 0.107
C -0.819 0.793 -1.090
C -1.756 2.340 2.220
C 1.082 -1.482 -0.635
H -0.251 -4.934 0.534
C 0.120 -2.892 1.082
H -2.515 0.777 0.958
H -2.510 2.227 2.984
H 1.457 -2.454 -2.511
H 0.592 -0.814 1.344
C 0.444 0.608 -1.894
C 0.599 -1.655 0.662
SMILES: N=C(CCc1ccccc1)c1ccc(Cl)cc1

33
C15H16N2
C 3.002 -2.534 2.160
H 3.848 0.367 0.634
C -0.100 -2.038 0.023
C -0.947 2.255 -0.082
H -0.288 -3.105 -0.103
C 3.758 -1.415 1.827
H 4.723 -1.255 2.286
C -1.222 -1.446 0.894
C -1.977 0.449 -1.267
C -1.350 0.915 -0.111
H -0.461 2.624 0.810
C -1.795 2.617 -2.316
H -2.687 0.897 -3.241
H -0.130 -1.584 -0.968
N -0.732 0.603 2.160
C 1.762 -2.738 1.565
N -1.953 3.441 -3.426
C -1.096 0.049 1.065
H -1.189 -1.908 1.882
H -0.836 4.123 -1.120
H 1.644 0.001 -0.413
H -0.558 -0.106 2.870
C -2.201 1.283 -2.354
H -2.309 -0.578 -1.333
H -2.697 3.176 -4.048
C 1.260 -1.833 0.630
C 3.266 -0.505 0.898
H 1.179 -3.614 1.823
H -2.189 -1.695 0.454
H 3.380 -3.249 2.878
C -1.162 3.092 -1.161
C 2.026 -0.713 0.305
H -1.970 4.426 -3.220
SMILES: N=C(CCc1ccccc1)c1ccc(N)cc1

11
C3H4ClNO2
N -1.083 -0.061 -1.043
C -0.229 -1.021 0.951
H 0.952 1.492 0.858
C -0.169 -0.004 -0.168
H -0.965 0.658 -1.756
Cl 0.990 2.116 -1.410
C 0.990 0.947 -0.081
H 1.924 0.393 -0.110
H -1.745 -1.610 0.063
O 0.588 -1.048 1.831
O -1.254 -1.862 0.864
SMILES: N=C(CCl)C(=O)O